Conformers, computed (gas phase, atoms numbered as in the SMILES, hydrogens last, ±0.4 kJ/mol)

CC(C)C/C=C/CC1CC1:

conformer: shape, relative energy (kJ/mol)
1: C1-C2-C4-C5 173°; C2-C4-C5-C6 117°; C5-C6-C7-C8 119°; C6-C7-C8-C9 153°, 0.0
2: C1-C2-C4-C5 63°; C2-C4-C5-C6 -120°; C5-C6-C7-C8 118°; C6-C7-C8-C9 154°, 0.4
3: C1-C2-C4-C5 173°; C2-C4-C5-C6 119°; C5-C6-C7-C8 118°; C6-C7-C8-C9 -153°, 0.5
4: C1-C2-C4-C5 175°; C2-C4-C5-C6 119°; C5-C6-C7-C8 4°; C6-C7-C8-C9 -154°, 1.2
5: C1-C2-C4-C5 61°; C2-C4-C5-C6 111°; C5-C6-C7-C8 118°; C6-C7-C8-C9 153°, 2.0

CC(C)C/C=C\CC1CC1:

1: C1-C2-C4-C5 65°; C2-C4-C5-C6 -115°; C5-C6-C7-C8 114°; C6-C7-C8-C9 83°, 0.0
2: C1-C2-C4-C5 -170°; C2-C4-C5-C6 -107°; C5-C6-C7-C8 -124°; C6-C7-C8-C9 -152°, 0.6
3: C1-C2-C4-C5 -65°; C2-C4-C5-C6 126°; C5-C6-C7-C8 -120°; C6-C7-C8-C9 88°, 1.0
4: C1-C2-C4-C5 -66°; C2-C4-C5-C6 111°; C5-C6-C7-C8 109°; C6-C7-C8-C9 -155°, 1.5

CC(C)C/C=C/CCN:

1: C1-C2-C4-C5 -63°; C2-C4-C5-C6 116°; C5-C6-C7-C8 -114°; C6-C7-C8-N9 63°; C7-C8-N9-H25 -53°, 0.0
2: C1-C2-C4-C5 62°; C2-C4-C5-C6 110°; C5-C6-C7-C8 -114°; C6-C7-C8-N9 66°; C7-C8-N9-H25 -176°, 1.5
3: C1-C2-C4-C5 62°; C2-C4-C5-C6 118°; C5-C6-C7-C8 115°; C6-C7-C8-N9 -63°; C7-C8-N9-H25 -61°, 2.4
4: C1-C2-C4-C5 -64°; C2-C4-C5-C6 120°; C5-C6-C7-C8 116°; C6-C7-C8-N9 177°; C7-C8-N9-H25 -58°, 2.5
5: C1-C2-C4-C5 -62°; C2-C4-C5-C6 112°; C5-C6-C7-C8 -113°; C6-C7-C8-N9 66°; C7-C8-N9-H25 -58°, 2.6

CC(C)C/C=C\CCc1ccccc1:

1: C1-C2-C4-C5 -179°; C2-C4-C5-C6 97°; C5-C6-C7-C8 -115°; C6-C7-C8-C9 68°; C7-C8-C9-C10 86°, 0.0
2: C1-C2-C4-C5 -64°; C2-C4-C5-C6 -112°; C5-C6-C7-C8 108°; C6-C7-C8-C9 -67°; C7-C8-C9-C10 -74°, 0.1
3: C1-C2-C4-C5 -175°; C2-C4-C5-C6 -136°; C5-C6-C7-C8 120°; C6-C7-C8-C9 -69°; C7-C8-C9-C10 102°, 2.1
4: C1-C2-C4-C5 169°; C2-C4-C5-C6 111°; C5-C6-C7-C8 99°; C6-C7-C8-C9 -69°; C7-C8-C9-C10 92°, 3.0
5: C1-C2-C4-C5 -177°; C2-C4-C5-C6 92°; C5-C6-C7-C8 101°; C6-C7-C8-C9 -70°; C7-C8-C9-C10 -84°, 5.3

CC(C)C/C=C\CF:

1: C1-C2-C4-C5 170°; C2-C4-C5-C6 117°; C5-C6-C7-F8 -125°, 0.0
2: C1-C2-C4-C5 -65°; C2-C4-C5-C6 115°; C5-C6-C7-F8 127°, 0.3
3: C1-C2-C4-C5 -67°; C2-C4-C5-C6 100°; C5-C6-C7-F8 127°, 2.2
4: C1-C2-C4-C5 179°; C2-C4-C5-C6 -105°; C5-C6-C7-F8 123°, 2.9
5: C1-C2-C4-C5 -65°; C2-C4-C5-C6 111°; C5-C6-C7-F8 -3°, 6.4

CC(C)C/C=C\COP(=O)(O)O:

1: C1-C2-C4-C5 -175°; C2-C4-C5-C6 -125°; C5-C6-C7-O8 100°; C6-C7-O8-P9 -132°; C7-O8-P9-O10 45°, 0.0
2: C1-C2-C4-C5 -68°; C2-C4-C5-C6 -122°; C5-C6-C7-O8 110°; C6-C7-O8-P9 -70°; C7-O8-P9-O10 -38°, 1.8
3: C1-C2-C4-C5 66°; C2-C4-C5-C6 -107°; C5-C6-C7-O8 -121°; C6-C7-O8-P9 167°; C7-O8-P9-O10 -50°, 3.3
4: C1-C2-C4-C5 68°; C2-C4-C5-C6 -105°; C5-C6-C7-O8 120°; C6-C7-O8-P9 -165°; C7-O8-P9-O10 -179°, 6.0
5: C1-C2-C4-C5 -66°; C2-C4-C5-C6 104°; C5-C6-C7-O8 -111°; C6-C7-O8-P9 159°; C7-O8-P9-O10 -51°, 6.8